**Bonds broken and formed (computed, isolated molecules, 298.15 K, bond dissociation enthalpies in kJ/mol, machine-learned potential, ±3 kJ/mol)**

C#CCCc1cccc(C(N)=O)c1 + ClCl → Cl + C#CC(Cl)Cc1cccc(C(N)=O)c1; broken H-C in C#CCCc1cccc(C(N)=O)c1 374, Cl-Cl in ClCl 242; formed H-Cl in Cl 431, C-Cl in C#CC(Cl)Cc1cccc(C(N)=O)c1 297; ΔH 616 - 728 = -112 kJ/mol